**Deprotonation enthalpies of O=CC1CCC(Cc2ccccc2)C1 (computed, isolated molecules, 298.15 K, ±2 kJ/mol)**

ion formed: atom, deprotonation enthalpy (kJ/mol)
O=C[C-]1CCC(Cc2ccccc2)C1: C, 1520